# Binding of pairs of molecules, computed (isolated molecules, best geometry found, against the relaxed molecules far apart, from a machine-learned potential, ±0.1 kcal/mol)

| pair | interaction energy (kcal/mol) | closest contact |
| --- | --- | --- |
| O=C(Br)CO with CNC | -11.5 | H···N 1.79 Å |
| CSCS with Cc1ccccc1 | -4.1 | H···C 2.75 Å |
| C=C with OC=O | -4.3 | C···H 2.37 Å |
| O=C[SiH3] with c1cnc[nH]1 | -8.4 | O···H 2.52 Å |
| C=C(C)CBS with ClC(Cl)Cl | -4.5 | H···H 2.49 Å |
| [SiH3]NC(=S)NS with CCO | -10.8 | H···O 1.83 Å |

18
O=C(Br)CO and CNC, interaction energy -11.5 kcal/mol
O -1.9442 0.1630 1.3178
C -1.1518 0.4603 2.1397
Br -1.5419 1.8806 3.4525
C 0.2506 -0.0788 2.3420
O 0.5492 -1.1476 1.5188
H 0.3283 -0.3853 3.3848
H 0.9151 0.7858 2.2132
H 0.4237 -0.8649 0.5814
C 0.4948 -1.1858 -2.1184
N -0.0434 -0.3317 -1.0661
C 0.1571 1.0827 -1.3601
H 0.2817 -2.2272 -1.8888
H 1.5758 -1.0606 -2.1599
H 0.0858 -0.9488 -3.1064
H -1.0360 -0.5053 -0.9646
H -0.3345 1.6886 -0.6016
H -0.2338 1.3706 -2.3419
H 1.2236 1.3044 -1.3425

25
CSCS and Cc1ccccc1, interaction energy -4.1 kcal/mol
C 2.7180 -1.5280 -2.6183
S 1.1605 -0.8129 -2.0759
C 1.5949 -0.4267 -0.3747
S 1.9100 -1.8302 0.7283
H 3.5385 -0.8248 -2.4846
H 2.6135 -1.7519 -3.6769
H 2.9233 -2.4521 -2.0815
H 2.4494 0.2460 -0.3516
H 0.7352 0.0914 0.0453
H 3.1559 -2.0783 0.3096
C -1.3485 2.9346 1.2508
C -1.4571 1.4611 0.9757
C -1.8452 1.0022 -0.2858
C -1.9636 -0.3572 -0.5457
C -1.6926 -1.2867 0.4551
C -1.3033 -0.8434 1.7128
C -1.1863 0.5209 1.9679
H -0.7418 3.4315 0.4946
H -0.8987 3.1190 2.2242
H -2.3329 3.4031 1.2410
H -2.0508 1.7186 -1.0711
H -2.2531 -0.6934 -1.5310
H -1.7703 -2.3445 0.2501
H -1.0785 -1.5567 2.4933
H -0.8763 0.8586 2.9484

11
C=C and OC=O, interaction energy -4.3 kcal/mol
C -1.3375 0.6281 0.7496
C -0.4094 0.2812 1.6415
H -1.0957 1.2822 -0.0767
H -2.3553 0.2727 0.8267
H -0.6406 -0.3673 2.4746
H 0.6043 0.6493 1.5613
O 0.5868 -1.3308 -1.0849
C 1.3123 -0.4130 -1.7276
O 1.3626 0.7529 -1.4464
H 0.1131 -0.8810 -0.3643
H 1.8594 -0.8742 -2.5537